Tautomers (computed, gas phase, 298.15 K, machine-learned potential, ±0.5 kcal/mol)

tautomer A,tautomer B,ΔH (A to B) (kcal/mol),ΔG (A to B) (kcal/mol)
CS(=O)(=O)COC(=O)CCO,CS(=O)(=O)COC(O)=CCO,26.5,25.7
CS(=O)(=O)COC(=O)CCl,CS(=O)(=O)COC(O)=CCl,21.3,21.9
CS(=O)(=O)COC(=O)CF,CS(=O)(=O)COC(O)=CF,24.3,24.8
CS(=O)(=O)COC(=O)CO,CS(=O)(=O)COC(O)C=O,16.4,16.6
CS(=O)(=O)COC(=O)CO,CS(=O)(=O)COC(O)=CO,22.2,22.7
CS(=O)(=O)COC(=O)Cc1ccccc1,CS(=O)(=O)COC(O)=Cc1ccccc1,22.4,22.6
CS(=O)(=O)OCC(=O)OCCO,CS(=O)(=O)OC=C(O)OCCO,27.2,26.2
CS(=O)(=O)OCC(=O)OCCc1ccccc1,CS(=O)(=O)OC=C(O)OCCc1ccccc1,28.1,27.7
CS(=O)CC(=O)OCBr,CS(=O)C=C(O)OCBr,14.9,15.6
CS(=O)CC(=O)OCC(F)(F)F,CS(=O)C=C(O)OCC(F)(F)F,14.8,15.2
CS(=O)CC(=O)OCC1CO1,CS(=O)C=C(O)OCC1CO1,15.6,15.7
CS(=O)CC(=O)OCCF,CS(=O)C=C(O)OCCF,15.4,15.9
CS(=O)COC(=O)CN,CS(=O)COC(O)=CN,19.9,21.4
CS(=O)COC(=O)CN,CS(=O)COC(O)C=N,18.5,19.7